## Computed reaction enthalpies from bond strengths (isolated molecules, 298.15 K, bond dissociation enthalpies in kJ/mol, from a machine-learned potential, ±2 kJ/mol)

NCCC=CC(=O)CCN + CCl (chloromethane) -> CCC=CC(=O)CCN + NCCl: ΔH -23.2 kJ/mol
  broken: C-C in NCCC=CC(=O)CCN 275.8, C-Cl in CCl (chloromethane) 349.7
  formed: C-C in CCC=CC(=O)CCN 305.9, C-Cl in NCCl 342.8

NCCC=CC(=O)CCl + CCl (chloromethane) -> CC=CC(=O)CCl + NCCCl: ΔH -10.2 kJ/mol
  broken: C-C in NCCC=CC(=O)CCl 431.4, C-Cl in CCl (chloromethane) 349.7
  formed: C-C in CC=CC(=O)CCl 431.7, C-Cl in NCCCl 359.6

NCCC=CC(=O)CF + OO (hydrogen peroxide) -> NCO + O=C(C=CCO)CF: ΔH -222.3 kJ/mol
  broken: C-C in NCCC=CC(=O)CF 270.5, O-O in OO (hydrogen peroxide) 209.5
  formed: C-O in NCO 386.6, C-O in O=C(C=CCO)CF 315.7

NCCC=CC(=O)CS + [H][H] (hydrogen) -> CC=CC(=O)CS + CN (methylamine): ΔH -32.9 kJ/mol
  broken: C-C in NCCC=CC(=O)CS 274.6, H-H in [H][H] (hydrogen) 435.4
  formed: C-H in CC=CC(=O)CS 355.1, C-H in CN (methylamine) 387.8